Reaction energies (calculated, isolated molecules, 298.15 K, from a machine-learned potential, ±0.7 kcal/mol)

reaction,type,reaction enthalpy (kcal/mol),ΔG (kcal/mol)
CCCS(=O)(=O)NCN(C)C + chlorine (ClCl) → CCCS(=O)(=O)NCN(C)CCl + hydrogen chloride (Cl),chlorination of a saturated carbon,-34.7,-33.5
CCCS(=O)(=O)NCN(C)C + methane (C) → propane (CCC) + CN(C)CNS(C)(=O)=O,exchange of groups with methane,3.0,1.4